**Calculated conformers of N#CC[C@@H]1C[C@@H]1C(F)(F)F (isolated molecules, atoms numbered as in the SMILES, hydrogens last, ±0.004 eV)**

| conformer | shape | relative energy (eV) |
| --- | --- | --- |
| 1 | C2-C3-C4-C5 -87°; C5-C6-C7-F8 99° | 0.000 |
| 2 | C2-C3-C4-C5 159°; C5-C6-C7-F8 -145° | 0.025 |

16
N#CC[C@@H]1C[C@@H]1C(F)(F)F conformer 1, 0.000 eV
N -2.18 1.05 2.90
C -1.63 0.41 2.11
C -0.90 -0.39 1.12
C 0.36 0.33 0.69
C 0.34 1.33 -0.43
C 1.05 0.02 -0.61
C 0.54 -1.00 -1.57
F 1.20 -0.94 -2.73
F 0.69 -2.25 -1.09
F -0.76 -0.85 -1.85
H -1.56 -0.57 0.27
H -0.66 -1.36 1.56
H 1.04 0.54 1.50
H -0.59 1.45 -0.96
H 0.94 2.22 -0.34
H 2.13 0.02 -0.59

16
N#CC[C@@H]1C[C@@H]1C(F)(F)F conformer 2, 0.025 eV
N 2.48 -1.19 -2.04
C 1.45 -0.72 -1.83
C 0.12 -0.16 -1.55
C -0.49 -0.76 -0.30
C -1.57 -0.03 0.43
C -0.23 -0.23 1.08
C 0.65 0.95 1.34
F 1.94 0.65 1.18
F 0.39 1.99 0.53
F 0.50 1.39 2.59
H -0.52 -0.37 -2.41
H 0.21 0.92 -1.47
H -0.58 -1.83 -0.34
H -2.41 -0.60 0.82
H -1.81 0.97 0.10
H -0.15 -0.96 1.87